Calculated positions (Å), a relaxed molecule. Atoms in the order of the SMILES, hydrogens last

atom x y z
C1 3.136 -0.037 -0.737
S2 1.626 -0.409 0.102
O3 1.466 -1.838 0.100
O4 1.622 0.311 1.344
C5 0.363 0.271 -0.937
C6 -0.003 1.716 -0.838
C7 -0.812 0.897 -0.249
C8 -1.985 0.531 0.512
C9 -2.613 -0.822 0.247
C10 -1.858 -0.599 1.511
H11 3.932 -0.465 -0.131
H12 3.122 -0.498 -1.720
H13 3.247 1.042 -0.802
H14 0.252 -0.309 -1.850
H15 0.287 2.705 -1.134
H16 -2.646 1.345 0.768
H17 -2.148 -1.436 -0.510
H18 -3.689 -0.869 0.286
H19 -0.886 -1.056 1.611
H20 -2.415 -0.484 2.429

Bonds of each atom but hydrogen, with their lengths:
C1: S2 1.767, H11 1.088, H12 1.086, H13 1.087
S2: C1 1.767, O3 1.438, O4 1.436, C5 1.771
O3: S2 1.438
O4: S2 1.436
C5: S2 1.771, C6 1.494, C7 1.499, H14 1.087
C6: C5 1.494, C7 1.293, H15 1.072
C7: C5 1.499, C6 1.293, C8 1.445
C8: C7 1.445, C9 1.515, C10 1.514, H16 1.079
C9: C8 1.515, C10 1.489, H17 1.080, H18 1.078
C10: C8 1.514, C9 1.489, H19 1.079, H20 1.080

Double bonds: S2=O3, S2=O4, C6=C7

SMILES: CS(=O)(=O)[C@@H]1C=C1C1CC1